Enthalpies of homolysis, computed (gas phase, 298.15 K, from a machine-learned potential, ±0.4 kcal/mol)

**C=CCPC=O**

bond: radicals formed | enthalpy of homolysis (kcal/mol)
- C-H: [CH]=CCPC=O + hydrogen atom ([H]) | 111.3
- C-H: C=[C]CPC=O + hydrogen atom ([H]) | 108.4
- C-C: vinyl radical ([CH]=C) + [CH2]PC=O | 97.3
- C-H: C=C[CH]PC=O + hydrogen atom ([H]) | 85.8
- C-H: C=CCP[C]=O + hydrogen atom ([H]) | 83.3
- P-H: C=CC[P]C=O + hydrogen atom ([H]) | 80.3
- C-P: C=CC[PH] + formyl radical ([CH]=O) | 63.7
- C-P: allyl radical ([CH2]C=C) + O=C[PH] | 59.3

**C=CCPCCl**

- C-H: [CH]=CCPCCl + hydrogen atom ([H]) | 111.8
- C-H: C=[C]CPCCl + hydrogen atom ([H]) | 108.3
- C-C: vinyl radical ([CH]=C) + [CH2]PCCl | 98.2
- C-H: C=CCP[CH]Cl + hydrogen atom ([H]) | 95.0
- C-H: C=C[CH]PCCl + hydrogen atom ([H]) | 85.9
- P-H: C=CC[P]CCl + hydrogen atom ([H]) | 81.3
- C-Cl: [CH2]PCC=C + chlorine atom ([Cl]) | 79.8
- C-P: C=CC[PH] + [CH2]Cl | 71.1
- C-P: allyl radical ([CH2]C=C) + [PH]CCl | 60.5

**C=CCPCO**

- C-H: [CH]=CCPCO + hydrogen atom ([H]) | 111.4
- C-H: C=[C]CPCO + hydrogen atom ([H]) | 108.0
- O-H: C=CCPC[O] + hydrogen atom ([H]) | 97.7
- C-C: vinyl radical ([CH]=C) + [CH2]PCO | 96.1
- C-H: C=CCP[CH]O + hydrogen atom ([H]) | 91.8
- C-O: [CH2]PCC=C + hydroxyl radical ([OH]) | 87.9
- C-H: C=C[CH]PCO + hydrogen atom ([H]) | 84.5
- P-H: C=CC[P]CO + hydrogen atom ([H]) | 81.8
- C-P: C=CC[PH] + [CH2]O | 67.9
- C-P: allyl radical ([CH2]C=C) + OC[PH] | 59.6

**C=CCPCS**

- C-H: [CH]=CCPCS + hydrogen atom ([H]) | 111.7
- C-H: C=[C]CPCS + hydrogen atom ([H]) | 108.0
- C-C: vinyl radical ([CH]=C) + [CH2]PCS | 97.5
- C-H: C=CCP[CH]S + hydrogen atom ([H]) | 91.1
- C-H: C=C[CH]PCS + hydrogen atom ([H]) | 86.8
- S-H: C=CCPC[S] + hydrogen atom ([H]) | 85.2
- P-H: C=CC[P]CS + hydrogen atom ([H]) | 80.8
- C-S: [CH2]PCC=C + sulfanyl radical ([SH]) | 71.2
- C-P: C=CC[PH] + [CH2]S | 67.5
- C-P: allyl radical ([CH2]C=C) + [PH]CS | 59.7

**C=CPC**

- C-H: [CH]=CPC + hydrogen atom ([H]) | 109.0
- C-H: C=[C]PC + hydrogen atom ([H]) | 102.1
- C-H: [CH2]PC=C + hydrogen atom ([H]) | 97.8
- C-P: vinyl radical ([CH]=C) + C[PH] | 82.3
- P-H: C=C[P]C + hydrogen atom ([H]) | 75.9
- C-P: C=C[PH] + methyl radical ([CH3]) | 68.2

**C=CPCC(N)=O**

- N-H: C=CPCC([NH])=O + hydrogen atom ([H]) | 111.5
- C-H: [CH]=CPCC(N)=O + hydrogen atom ([H]) | 108.7
- C-H: C=[C]PCC(N)=O + hydrogen atom ([H]) | 102.9
- C-N: C=CPC[C]=O + amino radical ([NH2]) | 97.7
- C-H: C=CP[CH]C(N)=O + hydrogen atom ([H]) | 93.5
- C-C: [CH2]PC=C + N[C]=O | 83.5
- C-P: vinyl radical ([CH]=C) + NC(=O)C[PH] | 83.5
- P-H: C=C[P]CC(N)=O + hydrogen atom ([H]) | 75.9
- C-P: C=C[PH] + [CH2]C(N)=O | 64.7

**C=CPCCCO**

- C-H: [CH]=CPCCCO + hydrogen atom ([H]) | 108.4
- O-H: C=CPCCC[O] + hydrogen atom ([H]) | 104.9
- C-H: C=[C]PCCCO + hydrogen atom ([H]) | 101.3
- C-H: C=CPC[CH]CO + hydrogen atom ([H]) | 97.3
- C-H: C=CP[CH]CCO + hydrogen atom ([H]) | 95.9
- C-H: C=CPCC[CH]O + hydrogen atom ([H]) | 95.1
- C-O: [CH2]CCPC=C + hydroxyl radical ([OH]) | 94.3
- C-C: [CH2]PC=C + [CH2]CO | 85.0
- C-C: [CH2]CPC=C + [CH2]O | 84.8
- C-P: vinyl radical ([CH]=C) + OCCC[PH] | 82.7
- P-H: C=C[P]CCCO + hydrogen atom ([H]) | 76.4
- C-P: C=C[PH] + [CH2]CCO | 67.2

**C=CPCOC(F)(F)F**

- C-F: C=CPCO[C](F)F + fluorine atom ([F]) | 128.3
- C-H: [CH]=CPCOC(F)(F)F + hydrogen atom ([H]) | 109.7
- C-H: C=[C]PCOC(F)(F)F + hydrogen atom ([H]) | 104.0
- C-O: C=CPC[O] + F[C](F)F | 97.1
- C-H: C=CP[CH]OC(F)(F)F + hydrogen atom ([H]) | 96.4
- C-O: [CH2]PC=C + [O]C(F)(F)F | 92.2
- C-P: vinyl radical ([CH]=C) + FC(F)(F)OC[PH] | 84.1
- P-H: C=C[P]COC(F)(F)F + hydrogen atom ([H]) | 78.1
- C-P: C=C[PH] + [CH2]OC(F)(F)F | 66.1